Calculated reaction thermochemistry (gas phase, 298.15 K, ±0.7 kcal/mol):

reaction: type | heat of reaction (kcal/mol)
N=C(CC(F)F)C(F)F + methane, C = CC(F)F + N=CCC(F)F: exchange of groups with methane | 1.1
N#CC1CCCCSC1 + water, O = NC(=O)C1CCCCSC1: addition of water to the C≡N bond | -17.3
Nc1cccc(C(=O)CC2CC2)c1 + methane, C = Cc1cccc(N)c1 + O=CCC1CC1: exchange of groups with methane | 10.8
CCC(C)(C)C12CCCCC1C(S(C)(=O)=O)CC2 + methane, C = CC12CCCCC1C(S(C)(=O)=O)CC2 + CCC(C)C: exchange of groups with methane | -4.6